Calculated positions (Å) and forces (kJ/mol/Å, ±0.9), distorted molecules. Atoms in the order of the SMILES, hydrogens last

## N#C[C@H](CCl)Cc1cccs1

Energy above the relaxed shape: 143.8 kJ/mol

atom x y z Fx Fy Fz
N1 0.045 2.201 2.056 1505.9 1353.3 1345.6
C2 -0.586 1.635 1.492 -1505.1 -1354.4 -1346.3
C3 -1.483 0.809 0.675 1.1 3.4 -0.8
C4 -1.637 -0.546 1.359 -1.8 2.7 -4.8
Cl5 -2.853 -1.533 0.513 -0.2 -0.6 -0.1
C6 -0.961 0.714 -0.773 -6.0 -5.5 5.4
C7 0.341 -0.016 -0.892 1.4 1.7 0.2
C8 1.598 0.438 -0.591 -0.5 1.2 0.7
C9 2.604 -0.545 -0.790 -0.9 0.5 0.0
C10 2.095 -1.729 -1.240 -0.7 -1.5 -0.8
S11 0.395 -1.653 -1.418 0.9 -1.3 0.1
H12 -2.456 1.303 0.658 1.4 -2.1 -0.2
H13 -0.701 -1.096 1.344 0.8 -1.6 0.6
H14 -1.978 -0.426 2.382 0.2 -0.2 2.4
H15 -1.728 0.216 -1.364 2.2 1.8 -0.6
H16 -0.852 1.725 -1.163 0.5 2.2 -1.4
H17 1.791 1.439 -0.233 0.0 0.0 -0.6
H18 3.655 -0.379 -0.612 1.5 0.2 0.2
H19 2.626 -2.634 -1.481 -0.5 0.2 0.4

Bond to hydrogen, length, relaxed length, force on H away from its neighbour:
C3–H12 1.091 1.091 -2.2
C4–H13 1.086 1.086 1.5
C4–H14 1.085 1.085 2.2
C6–H15 1.089 1.089 -2.0
C6–H16 1.089 1.089 2.6
C8–H17 1.080 1.080 -0.2
C9–H18 1.079 1.079 1.5
C10–H19 1.077 1.077 -0.5

## CC#CCCC=O

Energy above the relaxed shape: 538.1 kJ/mol

atom x y z Fx Fy Fz
C1 0.024 -0.543 -3.192 7.2 -511.6 -265.6
C2 0.056 -0.669 -1.765 -367.9 -135.3 -1567.0
C3 0.384 -0.499 -0.742 443.9 206.5 1587.3
C4 0.530 -0.337 0.696 279.6 -725.9 -70.2
C5 -0.234 0.565 1.266 -976.1 1121.3 580.1
C6 -0.257 0.846 2.906 421.3 -562.0 -796.3
O7 0.447 0.186 3.546 224.3 -178.0 351.4
H8 -0.394 -1.504 -3.823 85.4 126.5 200.0
H9 -0.596 0.067 -3.700 -222.6 293.9 -42.2
H10 0.943 -0.461 -3.754 81.3 26.2 77.6
H11 0.043 -1.296 1.223 173.9 101.7 -120.4
H12 1.530 -0.187 1.155 -5.5 -57.8 -82.6
H13 -1.677 0.519 1.292 373.8 -34.3 -77.1
H14 -0.165 1.739 0.989 5.8 -237.4 -23.4
H15 -0.886 1.493 3.157 -524.6 566.4 248.7

Bond to hydrogen, length, relaxed length, force on H away from its neighbour:
C1–H8 1.223 1.088 -231.7
C1–H9 1.007 1.089 336.3
C1–H10 1.080 1.089 30.8
C4–H11 1.198 1.090 -205.1
C4–H12 1.110 1.090 -46.9
C5–H13 1.444 1.093 -373.8
C5–H14 1.208 1.094 -225.0
C6–H15 0.937 1.105 810.2

## CC(C)/C=C/C=C\[C@H]1CO1

Energy above the relaxed shape: 725.0 kJ/mol

atom x y z Fx Fy Fz
C1 -0.740 2.357 1.224 -1038.3 -870.8 1380.1
C2 -0.020 1.185 2.343 -126.9 -104.1 -786.3
C3 1.210 1.600 2.993 -42.4 509.6 -544.5
C4 0.077 -0.254 1.375 344.6 181.6 630.5
C5 0.064 -0.528 0.093 -258.8 276.1 236.4
C6 0.417 -1.813 -0.259 -286.8 233.2 -710.3
C7 0.145 -2.056 -1.583 170.7 -333.1 230.0
C8 -0.440 -1.254 -2.514 -32.8 -225.9 -687.8
C9 -0.247 -1.424 -4.094 -240.1 -167.4 615.8
O10 -1.449 -2.024 -3.651 208.3 38.6 81.1
H11 -1.718 1.705 1.051 198.3 165.0 -61.0
H12 -1.040 3.038 1.947 -30.8 198.5 54.1
H13 -0.197 2.548 0.596 953.3 369.3 -1171.7
H14 -0.793 1.028 2.964 -243.9 -68.2 234.5
H15 1.497 0.883 3.579 249.6 -354.4 322.6
H16 0.849 2.482 3.500 65.4 35.1 71.9
H17 1.907 1.995 2.098 -78.5 -118.4 238.9
H18 0.691 -0.996 2.005 -93.3 76.3 -57.5
H19 -0.690 0.185 -0.290 88.9 -68.5 -161.5
H20 0.944 -2.479 0.215 247.4 -297.7 306.1
H21 0.425 -3.032 -1.945 10.9 -22.8 -31.0
H22 -0.982 -0.455 -2.452 -257.3 440.3 158.2
H23 0.597 -1.910 -4.286 290.4 -325.8 -78.6
H24 -0.279 -0.674 -4.717 -98.2 433.4 -269.9

Bond to hydrogen, length, relaxed length, force on H away from its neighbour:
C1–H11 1.188 1.089 -244.9
C1–H12 1.038 1.090 176.9
C1–H13 0.852 1.092 1554.2
C2–H14 1.004 1.095 343.5
C3–H15 0.969 1.089 531.0
C3–H16 1.079 1.090 40.6
C3–H17 1.201 1.091 -262.5
C4–H18 1.151 1.087 -130.4
C5–H19 1.106 1.081 -48.8
C6–H20 0.973 1.085 487.1
C7–H21 1.078 1.083 33.9
C8–H22 0.967 1.083 517.9
C9–H23 0.993 1.083 421.6
C9–H24 0.976 1.083 508.8

## CC(=O)Nc1cc(-c2ccc(F)cc2)[nH]n1

Energy above the relaxed shape: 227.8 kJ/mol

atom x y z Fx Fy Fz
C1 -2.200 4.460 1.514 82.1 287.8 -186.8
C2 -1.789 3.186 0.908 217.1 -232.2 -155.7
O3 -2.305 2.618 -0.064 11.9 110.1 167.5
N4 -0.592 2.676 1.474 -165.7 110.4 -32.6
C5 0.049 1.508 1.145 -395.4 -76.9 -397.0
C6 -0.414 0.560 0.059 419.4 21.3 373.7
C7 0.562 -0.421 0.130 148.4 192.2 293.4
C8 0.805 -1.643 -0.558 -230.3 -129.6 -104.2
C9 -0.365 -2.231 -1.134 333.2 -220.7 -122.6
C10 -0.131 -3.435 -1.964 -295.4 294.2 241.9
C11 1.049 -3.983 -2.011 470.7 -229.8 -111.9
F12 1.260 -5.207 -2.756 -49.8 235.3 145.6
C13 2.220 -3.373 -1.455 -39.4 -164.3 -76.2
C14 2.082 -2.250 -0.700 -633.1 -255.7 -232.0
N15 1.450 -0.009 1.231 -96.4 -365.8 -396.0
N16 1.087 1.114 1.721 220.9 155.5 348.1
H17 -1.405 5.011 2.081 -57.6 -84.6 -32.2
H18 -2.461 5.192 0.642 10.5 -136.3 151.7
H19 -3.034 4.302 2.124 -129.7 0.4 83.3
H20 -0.173 3.247 2.169 34.0 14.9 49.7
H21 -1.098 0.709 -0.659 -224.9 43.8 -193.2
H22 -1.365 -1.900 -0.997 -38.7 47.5 14.3
H23 -0.960 -3.960 -2.309 -120.6 -61.2 -83.2
H24 3.195 -3.821 -1.664 -39.8 16.6 14.5
H25 2.823 -1.726 -0.459 593.5 367.7 220.6
H26 2.207 -0.589 1.568 -25.0 59.8 19.2

Bond to hydrogen, length, relaxed length, force on H away from its neighbour:
C1–H17 1.121 1.089 -98.7
C1–H18 1.168 1.086 -201.0
C1–H19 1.045 1.089 152.0
N4–H20 0.992 1.005 57.7
C6–H21 1.003 1.071 298.2
C9–H22 1.062 1.080 53.1
C10–H23 1.040 1.079 154.6
C13–H24 1.093 1.080 -45.1
C14–H25 0.939 1.082 730.2
N15–H26 1.011 1.003 -46.6

## CN(/C=C\[Si](C)(C)C)COC(F)(F)F

Energy above the relaxed shape: 427.6 kJ/mol

atom x y z Fx Fy Fz
C1 1.479 -0.128 1.188 -165.3 240.2 -362.4
N2 1.690 -0.533 -0.190 198.2 -46.3 -109.4
C3 0.705 -0.724 -1.073 -562.8 -18.3 243.4
C4 -0.669 -0.728 -0.723 97.6 -50.3 -410.7
Si5 -1.886 -0.328 0.587 128.2 14.6 36.4
C6 -3.556 -0.379 -0.230 -66.9 96.2 -343.5
C7 -1.477 1.345 1.448 -718.9 -7.8 -757.7
C8 -1.959 -1.730 1.780 153.5 139.6 344.0
C9 2.927 -0.335 -0.810 305.5 -268.6 35.2
O10 3.430 1.012 -0.891 42.4 177.4 -258.6
C11 2.875 1.811 -1.888 -315.1 59.2 512.6
F12 1.548 2.094 -1.262 175.8 8.5 -167.9
F13 3.424 2.993 -2.049 46.8 -90.7 24.4
F14 2.629 1.258 -3.000 9.8 -87.3 -164.5
H15 2.349 -0.347 1.668 224.7 -20.6 164.4
H16 0.683 -0.762 1.508 -72.8 26.9 70.7
H17 1.295 1.003 0.993 -12.0 -165.5 166.4
H18 0.951 -1.036 -2.039 58.1 -13.7 -119.1
H19 -1.293 -0.979 -1.730 135.6 40.2 214.6
H20 -4.337 0.095 0.394 -2.9 -109.4 -4.2
H21 -3.792 -1.449 -0.799 31.0 272.4 182.5
H22 -3.574 0.445 -1.127 31.5 -191.4 164.3
H23 -1.338 2.039 0.370 -29.1 -149.7 331.3
H24 -0.763 1.436 2.081 433.4 65.5 396.9
H25 -2.571 1.494 1.827 200.7 60.8 -12.4
H26 -2.290 -2.614 1.290 30.4 -101.8 -8.8
H27 -0.983 -1.766 2.514 -199.5 -56.3 -211.0
H28 -2.714 -1.469 2.556 2.6 -19.7 -50.7
H29 3.818 -0.716 -0.098 -196.8 21.7 -165.2
H30 2.911 -0.932 -1.877 35.9 174.4 258.8

Bond to hydrogen, length, relaxed length, force on H away from its neighbour:
C1–H15 1.017 1.089 274.1
C1–H16 1.067 1.086 59.5
C1–H17 1.162 1.091 -187.1
C3–H18 1.045 1.084 127.9
C4–H19 1.211 1.088 -256.7
C6–H20 1.106 1.091 -47.2
C6–H21 1.235 1.091 -326.1
C6–H22 1.218 1.091 -250.9
C7–H23 1.290 1.091 -360.6
C7–H24 0.959 1.088 591.2
C7–H25 1.167 1.092 -184.4
C8–H26 1.064 1.090 79.2
C8–H27 1.222 1.090 -284.5
C8–H28 1.114 1.093 -41.7
C9–H29 1.202 1.085 -250.5
C9–H30 1.223 1.086 -311.5

## C#C[C@H]1CC[C@H]1CO

Energy above the relaxed shape: 292.3 kJ/mol

atom x y z Fx Fy Fz
C1 0.118 -0.350 -2.784 -41.0 -56.0 -83.9
C2 -0.251 0.022 -1.701 40.2 24.1 -221.2
C3 -0.614 0.704 -0.564 -167.7 -123.3 454.6
C4 -1.545 -0.173 0.436 779.2 485.7 152.3
C5 -0.671 0.174 1.693 150.0 120.5 -28.8
C6 0.375 0.670 0.642 68.0 558.5 82.2
C7 1.565 -0.084 0.465 552.8 -227.1 -168.0
O8 1.273 -1.421 0.177 1.4 -166.2 147.9
H9 0.073 -0.737 -3.775 44.2 -8.7 6.2
H10 -1.103 1.658 -0.657 22.5 37.0 -51.5
H11 -2.436 0.037 0.495 -884.9 266.2 45.2
H12 -1.490 -1.091 0.268 89.2 -761.0 -172.2
H13 -0.984 1.058 2.315 -12.1 -102.3 -65.5
H14 -0.176 -0.584 2.369 -115.4 37.3 -87.0
H15 0.848 1.785 0.746 -133.7 -204.2 34.4
H16 2.225 0.179 -0.530 -139.0 61.1 237.0
H17 2.371 -0.194 1.342 -201.1 93.1 -147.3
H18 0.895 -1.414 -0.676 -52.8 -34.9 -134.4

Bond to hydrogen, length, relaxed length, force on H away from its neighbour:
C1–H9 1.065 1.062 -4.5
C3–H10 1.076 1.090 27.0
C4–H11 0.917 1.086 923.4
C4–H12 0.935 1.087 783.5
C5–H13 1.125 1.088 -113.2
C5–H14 1.130 1.088 -127.6
C6–H15 1.216 1.091 -236.4
C7–H16 1.223 1.093 -254.8
C7–H17 1.196 1.090 -252.1
O8–H18 0.933 0.961 144.0

## COC(=O)[C@H]1C(=O)N[C@H]1CN

Energy above the relaxed shape: 244.8 kJ/mol

atom x y z Fx Fy Fz
C1 -2.238 -2.251 1.134 300.4 -353.5 -797.0
O2 -0.795 -1.910 0.934 -340.7 -285.1 251.3
C3 -0.682 -0.815 0.334 237.9 369.3 -168.6
O4 -1.476 -0.071 -0.201 -105.0 -61.3 46.9
C5 0.770 -0.490 0.274 58.1 23.8 398.4
C6 1.479 -1.142 -0.808 -3.7 -437.9 -400.3
O7 1.475 -2.243 -1.397 -6.6 165.5 190.0
N8 2.063 -0.037 -1.172 217.9 566.4 -203.3
C9 1.344 0.886 -0.204 305.9 -242.7 157.8
C10 0.537 1.991 -0.687 -142.1 136.6 -1.6
N11 -0.194 2.658 0.472 575.0 51.6 -139.1
H12 -2.649 -2.291 -0.010 59.9 27.8 271.4
H13 -2.304 -3.244 1.431 30.8 -144.0 99.5
H14 -2.765 -1.628 1.631 -279.0 430.2 342.1
H15 1.360 -0.817 1.232 -145.5 59.5 -130.0
H16 2.689 0.368 -1.931 -107.5 -170.9 111.1
H17 2.125 1.258 0.516 -94.3 -21.6 -38.0
H18 1.228 2.785 -1.121 -109.1 -109.9 4.0
H19 -0.238 1.533 -1.325 57.4 80.1 -57.3
H20 -0.338 3.569 0.147 -76.3 132.6 -5.7
H21 -0.972 2.178 0.601 -433.6 -216.7 68.2

Bond to hydrogen, length, relaxed length, force on H away from its neighbour:
C1–H12 1.216 1.086 -276.4
C1–H13 1.039 1.083 164.2
C1–H14 0.955 1.087 612.4
C5–H15 1.172 1.088 -196.2
N8–H16 1.064 1.006 -207.6
C9–H17 1.125 1.090 -96.9
C10–H18 1.139 1.092 -144.4
C10–H19 1.103 1.091 -40.4
N11–H20 0.978 1.010 136.7
N11–H21 0.923 1.011 487.6

## NC[C@H]1O[C@@H]1c1ccc(N)cc1

Energy above the relaxed shape: 371.1 kJ/mol

atom x y z Fx Fy Fz
N1 0.734 -2.482 -3.099 -4.0 2.9 7.3
C2 0.351 -1.096 -3.330 -2.4 -3.3 -2.2
C3 -0.247 -0.497 -2.088 -18.8 -37.9 -84.5
O4 -1.171 -1.328 -1.382 -60.1 -93.9 -179.1
C5 0.070 -0.973 -0.740 -45.9 -269.0 -457.8
C6 -0.333 -0.096 0.165 1044.8 1.0 943.4
C7 1.009 -0.061 1.378 -202.5 63.2 -109.6
C8 0.957 0.782 2.480 63.6 -147.3 -150.0
C9 -0.147 1.612 2.679 -182.0 76.8 -55.1
N10 -0.184 2.501 3.758 9.6 -14.7 -2.0
C11 -1.189 1.579 1.750 113.3 53.5 167.3
C12 -1.125 0.740 0.648 -610.0 268.5 -133.7
H13 1.102 -2.889 -3.946 2.1 -1.3 -0.3
H14 -0.089 -3.013 -2.840 0.2 0.8 -2.0
H15 1.239 -0.521 -3.596 1.0 0.5 0.2
H16 -0.374 -0.968 -4.144 0.5 0.1 0.9
H17 -0.570 0.536 -2.182 5.7 -1.3 1.6
H18 0.768 -1.798 -0.668 4.5 29.5 51.2
H19 1.867 -0.709 1.244 -3.2 -7.6 -9.5
H20 1.770 0.793 3.194 7.2 -3.3 3.9
H21 -1.115 2.755 4.046 3.3 2.0 -3.1
H22 0.370 2.211 4.547 2.7 -1.3 2.7
H23 -2.053 2.214 1.897 3.7 -9.3 -10.1
H24 -1.949 0.704 -0.052 -133.3 91.3 20.5

Bond to hydrogen, length, relaxed length, force on H away from its neighbour:
N1–H13 1.009 1.009 1.5
N1–H14 1.013 1.013 -1.1
C2–H15 1.091 1.091 1.0
C2–H16 1.098 1.098 -1.0
C3–H17 1.086 1.086 -3.1
C5–H18 1.083 1.083 -16.2
C7–H19 1.084 1.084 3.2
C8–H20 1.082 1.082 7.9
N10–H21 1.007 1.007 -3.4
N10–H22 1.007 1.007 4.0
C11–H23 1.082 1.082 -9.8
C12–H24 1.082 1.082 85.2